**Geometry and vibrations (computed, gas phase, Å, at the energy minimum)**

**C#CC[C@H]1C[C@H]1/C=C/CC(=O)O, C10H12O2**

Frequencies (harmonic, cm-1): 22, 33, 52, 60, 114, 129, 206, 232, 292, 323, 340, 357, 443, 453, 521, 542, 606, 641, 644, 647, 661, 788, 804, 838, 871, 896, 906, 946, 974, 986, 1001, 1058, 1069, 1104, 1133, 1140, 1154, 1160, 1217, 1226, 1271, 1299, 1324, 1335, 1345, 1405, 1415, 1433, 1459, 1479, 1502, 1730, 1814, 2172, 3047, 3047, 3088, 3100, 3134, 3146, 3156, 3172, 3175, 3236, 3464, 3771
Zero-point energy: 515 kJ/mol
Entropy at 298.15 K (vibrations below 60 cm^-1 counted as 60): 470.3 J/(mol K)
Rotational constants (GHz): 1.279, 0.549, 0.455

24
C10H12O2
C 1.4593 0.9879 -1.9382
H 2.6165 1.9662 0.4124
C 0.5938 -0.7915 0.8309
H -0.1837 1.3024 -0.6846
C -1.5691 -1.9475 0.4118
H -2.1306 -2.5024 1.1672
H -0.9655 -2.6791 -0.1258
C 1.6178 1.5541 0.4539
H 1.0875 -1.5575 0.2399
H -1.2397 -0.1199 1.5933
C 0.9015 1.6261 1.7700
H 1.3906 2.1152 2.5983
H 2.3723 -0.0117 1.7895
H 0.7232 2.7509 -1.0800
C -2.5789 -1.3782 -0.5517
C 2.0076 0.3926 -2.8322
H -0.1700 1.7603 1.7330
C -0.7225 -0.8770 1.0170
O -2.7498 -0.2111 -0.7867
C 1.4604 0.3095 1.3037
O -3.3044 -2.3520 -1.1391
C 0.8249 1.6950 -0.8249
H -3.9243 -1.9072 -1.7307
H 2.4834 -0.1252 -3.6271

**C#CC[C@H]1C[C@H]1/C=C\CC(=O)O, C10H12O2**

Frequencies (harmonic, cm-1): 32, 36, 56, 89, 99, 142, 194, 217, 279, 330, 355, 371, 452, 484, 512, 554, 604, 637, 645, 653, 669, 727, 808, 828, 857, 902, 929, 957, 962, 992, 1004, 1033, 1069, 1069, 1136, 1141, 1153, 1172, 1225, 1231, 1263, 1269, 1299, 1320, 1356, 1400, 1426, 1449, 1459, 1474, 1501, 1704, 1821, 2174, 3027, 3046, 3088, 3108, 3134, 3151, 3155, 3168, 3193, 3230, 3462, 3773
Zero-point energy: 515 kJ/mol
Entropy at 298.15 K (vibrations below 60 cm^-1 counted as 60): 466.4 J/(mol K)
Rotational constants (GHz): 1.476, 0.613, 0.500

24
C10H12O2
C 0.8238 1.8285 0.2880
H 1.9755 0.5377 -1.0693
H -0.0283 1.0322 2.0852
H 1.8931 -0.8686 1.5857
C -0.1576 -1.5183 -1.1312
H -3.4341 0.5323 -0.3583
C 1.6613 0.6080 -0.0364
H 0.4581 -2.5598 0.7081
O -2.2261 -1.9264 -2.1857
C 2.2457 1.7492 0.7523
H 0.3991 -1.9708 -1.9584
H -3.0364 -2.4447 -2.1051
C -0.3046 1.7223 1.2869
C 1.3941 -0.6879 0.6404
O -1.8772 -2.9649 -0.2338
C -1.5429 1.2544 0.6624
H -0.3282 -0.4779 -1.4036
H -0.4821 2.6949 1.7490
C -1.4888 -2.2168 -1.0906
C 0.5930 -1.6396 0.1560
H 0.6221 2.4900 -0.5434
H 2.9794 2.3841 0.2803
C -2.5474 0.8739 0.1148
H 2.4085 1.5683 1.8066

**C#CC[C@H]1C[C@@H]1/C=C/CC(=O)O, C10H12O2**

Frequencies (harmonic, cm-1): 25, 29, 59, 68, 88, 124, 173, 232, 258, 319, 336, 348, 401, 444, 522, 526, 548, 639, 645, 651, 664, 797, 826, 873, 883, 899, 918, 951, 964, 985, 1006, 1053, 1070, 1110, 1115, 1147, 1158, 1194, 1220, 1236, 1259, 1289, 1305, 1328, 1331, 1377, 1416, 1449, 1460, 1478, 1508, 1730, 1821, 2176, 3032, 3039, 3081, 3102, 3124, 3141, 3158, 3165, 3171, 3233, 3465, 3769
Zero-point energy: 514 kJ/mol
Entropy at 298.15 K (vibrations below 60 cm^-1 counted as 60): 477.3 J/(mol K)
Rotational constants (GHz): 2.766, 0.271, 0.260

24
C10H12O2
C -2.3817 -0.6665 1.6319
C -3.6812 -0.1109 2.0109
O 2.6726 -2.2105 -2.4248
O 3.3377 -0.6998 -3.9382
H -0.7766 1.2749 2.7449
H -1.8564 -0.9868 2.5342
H 2.2180 -1.0117 -0.0071
H 0.4183 1.3008 -0.8784
H 0.3460 -0.6130 1.5665
C 2.8665 -1.0634 -2.7262
C -0.7243 1.3252 1.6669
C -0.0283 0.1909 0.9455
H 3.4678 -1.5189 -4.4326
C -4.7427 0.3734 2.3132
H -0.6022 2.3177 1.2598
H -1.9381 0.6752 -0.0511
H 2.1907 0.9263 -2.4229
C -1.5280 0.3342 0.8902
C 2.6588 0.1354 -1.8380
H 3.6599 0.4938 -1.5800
C 1.8670 -0.1850 -0.6128
C 0.7696 0.4824 -0.2549
H -5.6793 0.7938 2.5823
H -2.5339 -1.5574 1.0207

**N#CCOP(=O)(O)O, C2H4NO4P**

Frequencies (harmonic, cm-1): 61, 78, 159, 172, 226, 268, 341, 361, 379, 451, 457, 512, 623, 787, 914, 938, 947, 1035, 1050, 1084, 1117, 1301, 1335, 1406, 1489, 2294, 3087, 3155, 3812, 3863
Zero-point energy: 202 kJ/mol
Entropy at 298.15 K (vibrations below 60 cm^-1 counted as 60): 388.8 J/(mol K)
Rotational constants (GHz): 3.380, 1.349, 1.231

12
C2H4NO4P
C 0.6803 1.6599 -0.8684
P 0.0024 -1.0094 0.4683
H -1.3210 -2.4246 1.3232
C -0.6246 1.3858 -0.2431
N 1.7283 1.7758 -1.3421
O -0.8644 -2.3123 0.4857
O -0.9369 0.0045 -0.3407
O 0.4377 -0.4501 1.7387
H -0.5861 1.6996 0.7989
H -1.4042 1.9259 -0.7706
H 1.7791 -0.7903 -0.7044
O 1.1095 -1.4648 -0.5454